Vibrations (calculated, isolated molecules, harmonic):

OCCc1nccc(Br)n1, C6H7BrN2O

Frequencies (harmonic, cm-1): 28, 136, 150, 157, 187, 253, 315, 375, 429, 490, 561, 583, 633, 698, 777, 835, 841, 889, 960, 1003, 1007, 1078, 1105, 1117, 1169, 1201, 1220, 1248, 1308, 1346, 1402, 1433, 1447, 1463, 1467, 1513, 1590, 1608, 3013, 3046, 3100, 3107, 3188, 3238, 3764
Zero-point energy: 80.7 kcal/mol
Entropy at 298.15 K (vibrations below 60 cm^-1 counted as 60): 404.1 J/(mol K)
Rotational constants (GHz): 2.929, 0.403, 0.359

OCCc1nccc(C2CC2)n1, C9H12N2O

Frequencies (harmonic, cm-1): 25, 66, 129, 141, 151, 180, 249, 324, 332, 397, 436, 487, 578, 591, 619, 673, 732, 794, 799, 834, 843, 867, 895, 927, 940, 972, 1003, 1015, 1059, 1080, 1093, 1100, 1119, 1126, 1128, 1197, 1213, 1222, 1224, 1247, 1248, 1311, 1356, 1400, 1427, 1448, 1453, 1460, 1468, 1489, 1503, 1514, 1608, 1632, 3007, 3043, 3099, 3101, 3152, 3154, 3178, 3187, 3212, 3245, 3257, 3737
Zero-point energy: 126.5 kcal/mol
Entropy at 298.15 K (vibrations below 60 cm^-1 counted as 60): 429.9 J/(mol K)
Rotational constants (GHz): 2.104, 0.534, 0.447

OCCc1nccc(CO)n1, C7H10N2O2

Frequencies (harmonic, cm-1): 30, 53, 138, 151, 183, 193, 252, 343, 404, 432, 458, 486, 552, 585, 625, 631, 743, 780, 840, 882, 923, 979, 1006, 1018, 1035, 1079, 1108, 1118, 1122, 1196, 1220, 1248, 1259, 1270, 1320, 1330, 1359, 1403, 1446, 1447, 1462, 1470, 1492, 1512, 1513, 1614, 1634, 3006, 3015, 3045, 3050, 3094, 3106, 3184, 3211, 3705, 3761
Zero-point energy: 108.0 kcal/mol
Entropy at 298.15 K (vibrations below 60 cm^-1 counted as 60): 419.3 J/(mol K)
Rotational constants (GHz): 2.369, 0.649, 0.522